# Reaction enthalpies from bond strengths, calculated (gas phase, 298.15 K, bond dissociation enthalpies in kJ/mol, from a machine-learned potential, ±2 kJ/mol)

C[Si](C)(C)CCN=[N+]=[N-] + Cl → [N-]=[N+]=NCCl + C[Si](C)(C)C; broken C-C in C[Si](C)(C)CCN=[N+]=[N-] 333, Cl-H in Cl 431; formed C-Cl in [N-]=[N+]=NCCl 314, C-H in C[Si](C)(C)C 424; ΔH 764 - 738 = 26 kJ/mol